# Electron affinities of radicals (computed, isolated molecules, 298.15 K, ±0.6 kcal/mol)

radical	anion	electron affinity (kcal/mol)
CC(C)(C)[CH]C(=O)NCc1ccccc1	CC(C)(C)[CH-]C(=O)NCc1ccccc1	39.6
CSCOC(=O)[CH]OC(C)=O	CSCOC(=O)[CH-]OC(C)=O	46.5
[CH2]C(=O)OCC(=O)OCSC	[CH2-]C(=O)OCC(=O)OCSC	47.3
[O]CC1COC(Cl)C1	[O-]CC1COC(Cl)C1	55.7
[CH2]C(=O)NCC(=O)N=CNC(C)=O	[CH2-]C(=O)NCC(=O)N=CNC(C)=O	57.8
C1=C(c2ccccc2)[N]c2c1cccc2C1CC1	c1ccc(-c2cc3cccc(C4CC4)c3[n-]2)cc1	61.4
[CH2]C(=O)NC=NC(=O)CNC(C)=O	[CH2-]C(=O)NC=NC(=O)CNC(C)=O	67.0
CC(C)(C)CC(=O)[N]Cc1ccccc1	CC(C)(C)CC(=O)[N-]Cc1ccccc1	67.6
[O]N=Cc1nnns1	[O-]N=Cc1nnns1	73.4
CC(=O)[N]CC(=O)N=CNC(C)=O	CC(=O)[N-]CC(=O)N=CNC(C)=O	83.6
CC(=O)[N]C=NC(=O)CNC(C)=O	CC(=O)[N-]C=NC(=O)CNC(C)=O	94.8
COC(=O)c1ccc2c(c1)[N]C([N+](=O)[O-])=N2	COC(=O)c1ccc2nc([N+](=O)[O-])[n-]c2c1	99.0